# Calculated reaction energies (gas phase, 298.15 K, machine-learned potential, ±0.04 eV)

reaction	type	reaction enthalpy (eV)
COC(=O)c1cccc(CCO)c1C#CCl + C = CCO + COC(=O)c1cccc(C)c1C#CCl	exchange of groups with methane	0.143
COC(=O)c1cccc(Cl)c1C(=O)Oc1ccc([Si](C)(C)C)cc1 + ClCl = C[Si](C)(C)c1ccc(OC(=O)c2c(Cl)cccc2C(=O)OCCl)cc1 + Cl	chlorination of a saturated carbon	-1.216
COC(=O)c1cccc(NC(=O)c2ncn[nH]2)c1 + ClCl = O=C(OCCl)c1cccc(NC(=O)c2ncn[nH]2)c1 + Cl	chlorination of a saturated carbon	-1.151